Isomers (calculated, isolated molecules, 298.15 K, ±0.012 eV):

**C19H27N**

{"isomer": "CC(C)[C@H]1CC[C@H]2C[C@H](N(C)c3cccc4c3CC4)[C@H]21", "enthalpy_above_the_lowest_of_these_ev": 0.000}
{"isomer": "CC(C)[C@H]1CC[C@H]2C[C@@H](N(C)c3cccc4c3CC4)[C@@H]21", "enthalpy_above_the_lowest_of_these_ev": 0.798}
{"isomer": "CC(C)[C@H]1CC[C@@H]2C[C@H](N(C)c3cccc4c3CC4)[C@H]21", "enthalpy_above_the_lowest_of_these_ev": 0.875}
{"isomer": "CC(C)[C@H]1CC[C@H]2C[C@H](N(C)c3cccc4c3CC4)[C@@H]21", "enthalpy_above_the_lowest_of_these_ev": 0.958}

**C13H22N6O2**

{"isomer": "C[C@H]1CC[C@@H]2CCC[C@]2(C(=O)Nc2nnon2)[C@@H]1N(C)N", "enthalpy_above_the_lowest_of_these_ev": 0.000}
{"isomer": "C[C@H]1CC[C@H]2CCC[C@@]2(C(=O)Nc2nnon2)[C@@H]1N(C)N", "enthalpy_above_the_lowest_of_these_ev": 0.051}
{"isomer": "C[C@H]1CC[C@H]2CCC[C@]2(C(=O)Nc2nnon2)[C@H]1N(C)N", "enthalpy_above_the_lowest_of_these_ev": 0.077}
{"isomer": "C[C@H]1CC[C@@H]2CCC[C@@]2(C(=O)Nc2nnon2)[C@H]1N(C)N", "enthalpy_above_the_lowest_of_these_ev": 0.442}

**C8H12N2O4**

{"isomer": "CC(=O)N[C@H]1C[C@@H]([N+](=O)[O-])CCC1=O", "enthalpy_above_the_lowest_of_these_ev": 0.000}
{"isomer": "CC(=O)N[C@H]1C[C@H]([N+](=O)[O-])CCC1=O", "enthalpy_above_the_lowest_of_these_ev": 0.029}

**C3H4BrNO2**

{"isomer": "O=C(O)/C=N/CBr", "enthalpy_above_the_lowest_of_these_ev": 0.000}
{"isomer": "O=C1N[C@H](Br)[C@@H]1O", "enthalpy_above_the_lowest_of_these_ev": 0.254}
{"isomer": "O=[N+]([O-])C/C=C\\Br", "enthalpy_above_the_lowest_of_these_ev": 3.080}

**C12H14O3**

{"isomer": "COc1ccc(/C(C)=C\\CC(=O)O)cc1", "enthalpy_above_the_lowest_of_these_ev": 0.000}
{"isomer": "COc1ccc(/C(C)=C/CC(=O)O)cc1", "enthalpy_above_the_lowest_of_these_ev": 0.027}

**C11H14O**

{"isomer": "C=CO[C@H](C#CC)/C=C/C(=C)C", "enthalpy_above_the_lowest_of_these_ev": 0.000}
{"isomer": "C=CO[C@H](C#CC)/C=C\\C(=C)C", "enthalpy_above_the_lowest_of_these_ev": 0.138}

**C11H17N3O5S2**

{"isomer": "C[C@]1(CO)CC[C@@H](OC(=O)c2cn[nH]n2)[C@H](S(C)(=O)=O)S1", "enthalpy_above_the_lowest_of_these_ev": 0.000}
{"isomer": "C[C@]1(CO)CC[C@H](OC(=O)c2cn[nH]n2)[C@H](S(C)(=O)=O)S1", "enthalpy_above_the_lowest_of_these_ev": 0.046}
{"isomer": "C[C@]1(CO)CC[C@H](OC(=O)c2cn[nH]n2)[C@@H](S(C)(=O)=O)S1", "enthalpy_above_the_lowest_of_these_ev": 0.063}
{"isomer": "C[C@]1(CO)CC[C@@H](OC(=O)c2cn[nH]n2)[C@@H](S(C)(=O)=O)S1", "enthalpy_above_the_lowest_of_these_ev": 0.148}

**C11H13NO3**

{"isomer": "CC(=O)N[C@H](O)/C=C/Oc1ccccc1", "enthalpy_above_the_lowest_of_these_ev": 0.000}
{"isomer": "CC(=O)N[C@H](O)/C=C\\Oc1ccccc1", "enthalpy_above_the_lowest_of_these_ev": 0.025}